Computed bond lengths and angles (gas phase, atoms numbered as in the SMILES, hydrogens last)

Nc1ccc(C(=O)/C=C/[C@@H](O)C(F)(F)F)cc1:

bond     length (Å)
N1-C2    1.386
C2:C3    1.401
C3:C4    1.380
C4:C5    1.399
C5-C6    1.482
C6=O7    1.220
C6-C8    1.492
C8=C9    1.332
C9-C10   1.493
C10-O11  1.403
C10-C12  1.526
C12-F13  1.335
C12-F14  1.344
C12-F15  1.327
C5:C16   1.397
C16:C17  1.386
C17:C2   1.397

angle       value (degrees)
N1-C2-C3    120.4
N1-C2-C17   120.7
C3-C2-C17   118.9
C2-C3-C4    120.4
C3-C4-C5    121.0
C4-C5-C6    118.3
C4-C5-C16   118.4
C6-C5-C16   123.3
C5-C6-O7    121.0
C5-C6-C8    118.6
O7-C6-C8    120.4
C6-C8-C9    119.6
C8-C9-C10   123.5
C9-C10-O11  110.4

Nc1ccc(C(=O)/C=C\[C@@H](O)C(F)(F)F)cc1:

bond     length (Å)
N1-C2    1.381
C2:C3    1.398
C3:C4    1.384
C4:C5    1.397
C5-C6    1.475
C6=O7    1.229
C6-C8    1.484
C8=C9    1.339
C9-C10   1.509
C10-O11  1.403
C10-C12  1.516
C12-F13  1.329
C12-F14  1.334
C12-F15  1.343
C5:C16   1.400
C16:C17  1.379
C17:C2   1.402

angle       value (degrees)
N1-C2-C3    120.6
N1-C2-C17   120.4
C3-C2-C17   118.9
C2-C3-C4    120.4
C3-C4-C5    120.9
C4-C5-C6    122.9
C4-C5-C16   118.5
C6-C5-C16   118.6
C5-C6-O7    120.6
C5-C6-C8    118.8
O7-C6-C8    120.6
C6-C8-C9    123.6
C8-C9-C10   124.3
C9-C10-O11  112.4

Nc1ccc(C(=O)/C=C\[C@@H](O)CO)cc1:

bond     length (Å)
N1-C2    1.384
C2:C3    1.398
C3:C4    1.385
C4:C5    1.397
C5-C6    1.478
C6=O7    1.228
C6-C8    1.483
C8=C9    1.340
C9-C10   1.508
C10-O11  1.420
C10-C12  1.514
C12-O13  1.413
C5:C14   1.399
C14:C15  1.380
C15:C2   1.402

angle       value (degrees)
N1-C2-C3    120.6
N1-C2-C15   120.4
C3-C2-C15   118.9
C2-C3-C4    120.3
C3-C4-C5    120.9
C4-C5-C6    122.7
C4-C5-C14   118.5
C6-C5-C14   118.8
C5-C6-O7    120.4
C5-C6-C8    118.8
O7-C6-C8    120.8
C6-C8-C9    123.5
C8-C9-C10   125.4
C9-C10-O11  111.1

Nc1ccc(C(=O)/C=C/[C@@H](O)S)cc1:

bond     length (Å)
N1-C2    1.386
C2:C3    1.401
C3:C4    1.380
C4:C5    1.400
C5-C6    1.484
C6=O7    1.221
C6-C8    1.489
C8=C9    1.335
C9-C10   1.489
C10-O11  1.404
C10-S12  1.826
C5:C13   1.397
C13:C14  1.386
C14:C2   1.396

angle       value (degrees)
N1-C2-C3    120.4
N1-C2-C14   120.7
C3-C2-C14   118.8
C2-C3-C4    120.4
C3-C4-C5    121.2
C4-C5-C6    118.1
C4-C5-C13   118.2
C6-C5-C13   123.7
C5-C6-O7    120.6
C5-C6-C8    118.8
O7-C6-C8    120.5
C6-C8-C9    119.8
C8-C9-C10   123.8
C9-C10-O11  110.0